**Conformers (calculated, isolated molecules, atoms numbered as in the SMILES, hydrogens last, machine-learned potential, ±0.004 eV)**

ONc1nccc(/C=N/c2nnc(/C=N\OC(F)F)o2)n1:

| conformer | shape | relative energy (eV) |
| --- | --- | --- |
| 1 | H22-O1-N2-C3 -13°; O1-N2-C3-N4 18°; C6-C7-C8-N9 1°; C8-N9-C10-N11 -16°; N12-C13-C14-N15 -180°; hydrogen bond O1-H···N4 1.96 Å | 0.000 |
| 2 | H22-O1-N2-C3 -15°; O1-N2-C3-N4 -163°; C6-C7-C8-N9 0°; C8-N9-C10-N11 3°; N12-C13-C14-N15 -179°; hydrogen bond O1-H···N21 1.98 Å | 0.013 |
| 3 | H22-O1-N2-C3 -14°; O1-N2-C3-N4 18°; C6-C7-C8-N9 1°; C8-N9-C10-N11 -178°; N12-C13-C14-N15 -179°; hydrogen bond O1-H···N4 1.96 Å | 0.013 |
| 4 | H22-O1-N2-C3 14°; O1-N2-C3-N4 164°; C6-C7-C8-N9 1°; C8-N9-C10-N11 -177°; N12-C13-C14-N15 -179°; hydrogen bond O1-H···N21 1.98 Å | 0.026 |

ONc1ncccc1OCCNc1cccc2ccccc12:

| conformer | shape | relative energy (eV) |
| --- | --- | --- |
| 1 | H23-O1-N2-C3 -10°; O1-N2-C3-N4 16°; C7-C8-O9-C10 6°; C8-O9-C10-C11 173°; O9-C10-C11-N12 -60°; hydrogen bond O1-H···N4 1.92 Å | 0.000 |
| 2 | H23-O1-N2-C3 10°; O1-N2-C3-N4 -16°; C7-C8-O9-C10 -4°; C8-O9-C10-C11 -172°; O9-C10-C11-N12 64°; hydrogen bond O1-H···N4 1.92 Å | 0.039 |
| 3 | H23-O1-N2-C3 7°; O1-N2-C3-N4 -14°; C7-C8-O9-C10 -111°; C8-O9-C10-C11 93°; O9-C10-C11-N12 -74°; hydrogen bond O1-H···N4 1.91 Å | 0.130 |
| 4 | H23-O1-N2-C3 -13°; O1-N2-C3-N4 19°; C7-C8-O9-C10 -5°; C8-O9-C10-C11 -76°; O9-C10-C11-N12 -59°; hydrogen bond O1-H···N4 1.93 Å | 0.176 |

ONc1ncoc1NC[C@H]1CCC[C@H]2CC[C@H]21:

| conformer | shape | relative energy (eV) |
| --- | --- | --- |
| 1 | H18-O1-N2-C3 49°; O1-N2-C3-N4 -70°; O6-C7-N8-C9 -54°; C7-N8-C9-C10 -58°; N8-C9-C10-C11 178° | 0.000 |
| 2 | H18-O1-N2-C3 -135°; O1-N2-C3-N4 -143°; O6-C7-N8-C9 -67°; C7-N8-C9-C10 -55°; N8-C9-C10-C11 -179° | 0.025 |
| 3 | H18-O1-N2-C3 132°; O1-N2-C3-N4 78°; O6-C7-N8-C9 -43°; C7-N8-C9-C10 -81°; N8-C9-C10-C11 -50°; C9 on C10 equatorial; C15 on C14 axial; C16 on C17 axial | 0.076 |
| 4 | H18-O1-N2-C3 -133°; O1-N2-C3-N4 -149°; O6-C7-N8-C9 -74°; C7-N8-C9-C10 170°; N8-C9-C10-C11 174° | 0.086 |
| 5 | H18-O1-N2-C3 136°; O1-N2-C3-N4 153°; O6-C7-N8-C9 -59°; C7-N8-C9-C10 176°; N8-C9-C10-C11 169° | 0.229 |

ONc1ncoc1NC[C@H]1CCC[C@@H]2CC[C@H]21:

| conformer | shape | relative energy (eV) |
| --- | --- | --- |
| 1 | H18-O1-N2-C3 121°; O1-N2-C3-N4 78°; O6-C7-N8-C9 -59°; C7-N8-C9-C10 -63°; N8-C9-C10-C11 166°; C9 on C10 axial; C15 on C14 equatorial; C16 on C17 equatorial | 0.000 |
| 2 | H18-O1-N2-C3 135°; O1-N2-C3-N4 150°; O6-C7-N8-C9 -44°; C7-N8-C9-C10 -63°; N8-C9-C10-C11 169° | 0.154 |
| 3 | H18-O1-N2-C3 -136°; O1-N2-C3-N4 -149°; O6-C7-N8-C9 58°; C7-N8-C9-C10 -177°; N8-C9-C10-C11 168° | 0.162 |
| 4 | H18-O1-N2-C3 135°; O1-N2-C3-N4 155°; O6-C7-N8-C9 -56°; C7-N8-C9-C10 -180°; N8-C9-C10-C11 169° | 0.200 |

ONc1ncoc1NC[C@H]1CCC[C@@H]2CC[C@@H]21:

| conformer | shape | relative energy (eV) |
| --- | --- | --- |
| 1 | H18-O1-N2-C3 -129°; O1-N2-C3-N4 -151°; O6-C7-N8-C9 -55°; C7-N8-C9-C10 -66°; N8-C9-C10-C11 176° | 0.000 |
| 2 | H18-O1-N2-C3 50°; O1-N2-C3-N4 -69°; O6-C7-N8-C9 -47°; C7-N8-C9-C10 177°; N8-C9-C10-C11 -56° | 0.047 |
| 3 | H18-O1-N2-C3 -125°; O1-N2-C3-N4 -74°; O6-C7-N8-C9 57°; C7-N8-C9-C10 -172°; N8-C9-C10-C11 61° | 0.068 |
| 4 | H18-O1-N2-C3 -134°; O1-N2-C3-N4 -143°; O6-C7-N8-C9 -53°; C7-N8-C9-C10 -61°; N8-C9-C10-C11 170° | 0.151 |
| 5 | H18-O1-N2-C3 -135°; O1-N2-C3-N4 -156°; O6-C7-N8-C9 58°; C7-N8-C9-C10 -180°; N8-C9-C10-C11 62° | 0.186 |

ONc1nn[nH]n1:

| conformer | shape | relative energy (eV) |
| --- | --- | --- |
| 1 | H8-O1-N2-C3 -113°; O1-N2-C3-N4 -143° | 0.000 |
| 2 | H8-O1-N2-C3 -110°; O1-N2-C3-N4 51° | 0.020 |